**Geometry (calculated, isolated molecules, Å, at the energy minimum)**

15
C5H9Br
C -0.6937 -0.2624 -0.8041
H -0.1766 -1.2972 1.6782
H -1.6598 -0.5201 -0.3824
H 1.0365 -1.9065 0.5510
C -0.5170 -0.3034 -2.1188
H 0.4140 -0.0635 -2.6097
H 0.7761 1.6787 1.6189
H 1.4931 -0.7431 1.8021
Br -1.8839 -0.7945 -3.3223
C 0.3920 0.1306 0.1543
C 0.7085 -1.0256 1.1004
H -0.9091 1.1656 1.5402
H -0.2477 2.2042 0.2764
C -0.0207 1.3725 0.9414
H 1.2883 0.3647 -0.4254
SMILES: CC(C)/C=C/Br